Bonds broken and formed, calculated (gas phase, 298.15 K, bond dissociation enthalpies in kJ/mol, ±3 kJ/mol)

COC(=O)CC(=O)N(C)CCc1ccccc1 + methane, C → CCCc1ccccc1 + CNC(=O)CC(=O)OC; broken C-N in COC(=O)CC(=O)N(C)CCc1ccccc1 390.2, C-H in methane, C 438.0; formed C-C in CCCc1ccccc1 376.6, N-H in CNC(=O)CC(=O)OC 461.8; ΔH 828.2 - 838.4 = -10.2 kJ/mol